Conformers, computed (isolated molecules, atoms numbered as in the SMILES, hydrogens last, machine-learned potential, ±0.4 kJ/mol)

FC(F)[C@@H]1c2cn[nH]c2CC[C@H]1Cc1cnsn1:

| conformer | shape | energy above the lowest (kJ/mol) |
| --- | --- | --- |
| 1 | F1-C2-C4-C5 -178°; C11-C12-C13-C14 69°; C12-C13-C14-C15 99° | 0.00 |
| 2 | F1-C2-C4-C5 175°; C11-C12-C13-C14 -72°; C12-C13-C14-C15 -82° | 0.88 |
| 3 | F1-C2-C4-C5 -55°; C11-C12-C13-C14 66°; C12-C13-C14-C15 -92° | 1.92 |
| 4 | F1-C2-C4-C5 -54°; C11-C12-C13-C14 69°; C12-C13-C14-C15 -87° | 1.96 |
| 5 | F1-C2-C4-C5 -62°; C11-C12-C13-C14 -65°; C12-C13-C14-C15 111° | 4.10 |

NCc1ccnc(C2CC2)n1:

| conformer | shape | energy above the lowest (kJ/mol) |
| --- | --- | --- |
| 1 | H12-N1-C2-C3 64°; N1-C2-C3-C4 -136°; N6-C7-C8-C9 -145° | 0.00 |
| 2 | H12-N1-C2-C3 -168°; N1-C2-C3-C4 12°; N6-C7-C8-C9 145° | 0.39 |
| 3 | H12-N1-C2-C3 -57°; N1-C2-C3-C4 179°; N6-C7-C8-C9 34° | 1.36 |
| 4 | H12-N1-C2-C3 60°; N1-C2-C3-C4 -176°; N6-C7-C8-C9 -146° | 1.56 |

CC(=O)C[C@@H](O)C(=O)COC(C)=O:

| conformer | shape | energy above the lowest (kJ/mol) |
| --- | --- | --- |
| 1 | C1-C2-C4-C5 -152°; C2-C4-C5-O6 -65°; C4-C5-O6-H20 51°; C4-C5-C7-O8 18°; C5-C7-C9-O10 -163°; hydrogen bond O6-H···O3 1.99 Å | 0.00 |
| 2 | C1-C2-C4-C5 163°; C2-C4-C5-O6 161°; C4-C5-O6-H20 99°; C4-C5-C7-O8 -97°; C5-C7-C9-O10 -154°; hydrogen bond O6-H···O8 2.06 Å | 1.38 |
| 3 | C1-C2-C4-C5 109°; C2-C4-C5-O6 -62°; C4-C5-O6-H20 137°; C4-C5-C7-O8 -131°; C5-C7-C9-O10 152°; hydrogen bond O6-H···O8 1.99 Å | 4.51 |
| 4 | C1-C2-C4-C5 145°; C2-C4-C5-O6 169°; C4-C5-O6-H20 85°; C4-C5-C7-O8 7°; C5-C7-C9-O10 141°; hydrogen bond O6-H···O13 2.06 Å | 9.35 |